Interaction energies, computed (isolated molecules, molecules kept rigid in the shapes that they have in contact, zero with the same shapes far apart, ±0.4 kJ/mol):

**C=C=CCCCl and Fc1ccccc1 (fluorobenzene), Cl···C**

distance (Å): energy (kJ/mol)
3.26: -10.3
3.46: -19.7
3.66: -21.9
3.86: -20.7
4.06: -18.1
4.36: -14.0
4.66: -10.4
5.16: -6.3
5.66: -3.9
6.66: -1.7
7.66: -0.9
9.66: -0.3

**N#CN1CC1 and FC(F)F (fluoroform), N···C**

2.74: -13.0
2.94: -22.0
3.14: -24.0
3.34: -22.8
3.54: -20.4
3.84: -16.3
4.14: -12.7
4.64: -8.3
5.14: -5.5
6.14: -2.6
7.14: -1.4
9.14: -0.5